Relaxed molecules, calculated positions (Å). Atoms in no particular order

atom	x (Å)	y (Å)	z (Å)
O1	0.920	-1.462	-2.589
C2	-0.090	-1.422	0.618
O3	-0.742	0.755	1.154
O4	-1.322	-1.893	-1.717
H5	0.421	-1.531	1.571
H6	-1.125	-1.745	0.722
O7	0.287	-3.717	-2.181
O8	0.675	3.911	1.415
H9	-1.472	2.579	1.597
H10	-0.797	2.429	-0.068
O11	1.476	1.926	1.808
C12	-0.073	0.034	0.232
H13	0.875	-0.575	-2.179
O14	0.619	-2.232	-0.301
C15	-0.709	2.135	0.973
N16	0.611	2.697	1.448
S17	0.002	-2.406	-1.764
O18	0.446	0.516	-0.740

SMILES: O=C(COS(=O)(=O)O)OC[N+](=O)[O-]

---

atom	x (Å)	y (Å)	z (Å)
C1	-0.189	-1.339	0.908
O2	3.481	-0.585	-0.487
C3	1.306	-0.425	-1.975
H4	-1.601	3.160	1.179
H5	1.450	-1.465	-2.260
C6	-0.956	-0.086	0.748
H7	1.607	-2.447	0.157
C8	-2.601	1.617	0.053
S9	-2.373	-0.057	-0.230
H10	-3.438	2.129	-0.391
H11	-0.776	-2.249	0.966
C12	1.196	-1.480	0.436
O13	0.914	-1.297	1.813
H14	1.815	0.226	-2.681
S15	2.077	-0.134	-0.376
C16	-1.635	2.126	0.871
H17	0.160	1.331	1.916
C18	-0.685	1.147	1.271
H19	0.248	-0.168	-1.915

SMILES: C[S@](=O)[C@H]1O[C@H]1c1cccs1

---

atom	x (Å)	y (Å)	z (Å)
H1	-0.199	-0.480	-1.164
C2	-1.079	0.510	0.514
H3	2.877	-1.332	0.481
O4	1.038	-0.498	0.501
C5	1.921	-1.470	-0.014
O6	-1.964	1.698	-0.933
C7	-0.242	-0.597	-0.075
H8	-0.701	-1.567	0.147
H9	0.098	2.022	-0.619
H10	1.552	-2.479	0.184
H11	-1.144	0.425	1.597
O12	-2.392	0.531	-0.099
C13	-0.822	1.881	-0.058
H14	2.051	-1.347	-1.093
H15	-0.994	2.703	0.634

SMILES: COC[C@H]1COO1